Calculated electron affinities of radicals (gas phase, 298.15 K, from a machine-learned potential, ±0.5 kcal/mol)

| radical | anion | electron affinity (kcal/mol) |
| --- | --- | --- |
| CC(C)(C)COCC[O] | CC(C)(C)COCC[O-] | 48.2 |